# Computed enthalpies of isomers (gas phase, 298.15 K)

## C7H7F3N2O2 (±3 kJ/mol)

| isomer | enthalpy above the lowest of these (kJ/mol) |
| --- | --- |
| CCOc1cc(OC(F)(F)F)cnn1 | 108.0 |
| COc1ccnc(OCC(F)(F)F)n1 | 0.0 |

## C5H11N5 (±1.9 kJ/mol)

| isomer | enthalpy above the lowest of these (kJ/mol) |
| --- | --- |
| CN(C)[C@@H](N)c1cnn[nH]1 | 0.0 |
| Cc1nnnn1CN(C)C | 15.7 |

## C3H9NO3SSi (±1.7 kJ/mol)

| isomer | enthalpy above the lowest of these (kJ/mol) |
| --- | --- |
| C[S@@](=O)CO[SiH2]C(N)=O | 0.0 |
| CS(=O)(=O)/C(C[SiH3])=N/O | 259.9 |

## C5H6N2O2 (±0.8 kJ/mol)

| isomer | enthalpy above the lowest of these (kJ/mol) |
| --- | --- |
| N#CCO/C=C\C(N)=O | 10.7 |
| N#CCO/C=C/C(N)=O | 0.0 |

## C7H7F3O4 (±1 kJ/mol)

| isomer | enthalpy above the lowest of these (kJ/mol) |
| --- | --- |
| COC(=O)/C=C\C(=O)COC(F)(F)F | 7.1 |
| COC(=O)/C=C/C(=O)COC(F)(F)F | 0.0 |

## C3H3BrN2O (±1.4 kJ/mol)

| isomer | enthalpy above the lowest of these (kJ/mol) |
| --- | --- |
| BrCc1cnno1 | 117.5 |
| Oc1cc(Br)[nH]n1 | 1.5 |
| Nc1cc(Br)no1 | 78.3 |
| Nc1coc(Br)n1 | 0.0 |